Proton affinities of CSc1nc(C(C)=O)co1 (calculated, gas phase, 298.15 K, ±2 kJ/mol)

ion formed: atom; proton affinity (kJ/mol)
- CSc1[nH+]c(C(C)=O)co1: N; 906
- CSc1nc(C(C)=[OH+])co1: O; 873
- C[SH+]c1nc(C(C)=O)co1: S; 760